## Geometry (computed, isolated molecules, Å, at the energy minimum)

27
C7H17O2P
H 1.32 0.51 0.43
H 0.96 3.00 0.18
C 1.00 -2.81 0.44
C -0.11 2.88 -0.01
H 0.93 2.17 2.63
P -0.83 1.55 1.02
H -0.25 2.63 -1.06
O -0.33 0.13 -1.56
H -0.41 1.29 3.40
H 1.60 -2.30 1.18
H -0.06 -1.04 -3.27
H -0.61 2.99 2.97
C -0.83 -0.46 -2.75
C -0.21 -0.74 -0.45
C 0.71 -1.92 -0.76
H 0.08 -3.14 0.90
H -0.61 3.82 0.21
C -0.16 2.05 2.66
H -2.00 -0.56 0.21
H -1.69 -1.09 -2.54
H 1.63 -1.52 -1.18
H -1.14 0.36 -3.39
C 0.31 0.15 0.67
O -1.46 -1.29 -0.11
H 0.37 -0.45 1.58
H 0.23 -2.51 -1.54
H 1.56 -3.70 0.12

Structure: CC[C@@](O)(CP(C)C)OC

22
C5H14O2Si
H 1.33 -1.13 1.48
O 0.38 -0.35 -0.99
H 1.20 1.94 1.37
H 2.27 -1.16 -0.64
C -0.23 -0.32 0.29
Si -2.26 0.81 -1.35
H -1.54 1.31 -2.53
H 0.21 -0.13 2.35
O -0.91 -1.53 0.54
H -1.84 0.84 1.10
H -1.61 -1.62 -0.12
C -1.21 0.85 0.21
H -3.46 1.65 -1.13
H 2.47 0.96 2.07
C 1.72 0.99 1.29
H -0.66 1.79 0.21
C 0.77 -0.19 1.43
H 1.56 -1.40 -2.24
H 2.24 0.97 0.33
H 0.96 -2.34 -0.86
C 1.34 -1.37 -1.18
H -2.72 -0.57 -1.61

Structure: CC[C@@](O)(C[SiH3])OC

28
C8H18O2
H 1.24 -0.28 1.83
H 1.60 -1.03 -1.47
C 0.37 -0.79 1.43
C -1.13 1.54 -0.38
H 2.27 1.33 0.21
H -1.79 -0.72 1.67
O -0.76 -1.17 -0.71
H 0.42 2.03 -2.40
C 0.62 1.02 -2.04
H 1.35 2.78 -0.21
H -0.95 0.63 2.42
H 0.98 1.91 1.27
H -1.11 2.58 -0.72
H 0.57 -1.85 1.54
H 0.06 -3.07 -0.57
C 0.27 0.94 -0.55
C 0.34 -0.54 -0.08
H -1.86 0.99 -0.98
H -1.30 -2.76 0.52
O 1.55 -1.13 -0.52
H 0.02 0.33 -2.62
C -0.89 -0.43 2.21
H -1.46 1.53 0.65
C 1.28 1.79 0.23
H 1.68 0.82 -2.22
C -0.89 -2.56 -0.47
H -0.89 -0.96 3.16
H -1.58 -2.93 -1.22

Structure: CC[C@@](O)(OC)C(C)(C)C

21
C6H12O3
H -0.12 0.19 2.16
C -0.18 0.45 0.28
O -1.41 0.71 -0.37
H -0.02 -2.90 -0.75
H 2.55 -0.18 -0.11
H 0.76 0.82 -1.60
H -0.75 -1.50 -1.60
O -0.16 0.96 1.57
H -2.63 0.78 1.31
O 0.12 -1.61 1.43
C 0.88 1.14 -0.57
H 2.40 1.21 0.96
C 0.02 -1.08 0.35
C 2.29 0.88 -0.07
C -2.55 0.26 0.35
H 0.99 -1.62 -1.46
C 0.05 -1.83 -0.95
H -3.41 0.50 -0.26
H 0.65 2.20 -0.53
H -2.52 -0.81 0.53
H 3.02 1.42 -0.68

Structure: CC[C@@](O)(OC)C(C)=O

25
C7H16O2
H -1.89 1.17 -1.46
C -0.33 -0.29 -1.13
H -0.21 0.73 2.19
H -0.27 -1.36 -0.95
H 2.15 1.33 1.57
C -1.78 0.09 -1.41
H -1.62 0.68 1.17
H -2.10 -0.33 -2.36
H -1.46 -1.80 0.97
H 0.07 -1.79 1.85
H -2.46 -0.29 -0.64
C 0.53 0.04 -2.35
C 2.21 0.25 1.46
H 0.43 1.09 -2.63
O 1.50 -0.18 0.31
H -1.43 -1.35 2.67
H 1.58 -0.18 -2.16
O 0.31 1.78 -0.02
C -0.67 0.19 1.36
C -0.88 -1.27 1.73
H 3.24 -0.05 1.31
H 0.21 -0.55 -3.20
C 0.21 0.38 0.14
H 0.86 1.95 -0.79
H 1.83 -0.22 2.36

Structure: CC[C@@](O)(OC)C(C)C

28
C8H18O2
H -4.16 -0.51 -0.31
H -3.16 -0.58 -1.76
C -0.70 -0.73 -0.48
H -0.32 1.46 1.18
H -2.11 0.84 0.02
O 1.72 -0.60 -0.33
H -2.11 -0.53 1.12
H -0.57 -0.39 -1.51
H 1.81 1.13 2.40
O 0.42 -1.01 1.55
C 0.57 1.22 0.59
H 1.61 -2.63 0.08
H 0.58 3.09 -0.48
H -3.19 -1.94 -0.65
H 1.15 -0.72 2.10
C -2.04 -0.25 0.07
C 1.88 -1.95 -0.73
H 1.28 -2.18 -1.61
H 1.39 1.77 -1.33
H 2.71 1.36 0.89
H 2.93 -2.07 -0.97
H 1.79 2.69 1.59
C 1.79 1.61 1.42
C 0.53 2.03 -0.70
H -0.38 1.85 -1.27
C 0.51 -0.29 0.33
H -0.71 -1.82 -0.50
C -3.21 -0.86 -0.71

Structure: CCC[C@@](O)(OC)C(C)C